## Calculated conformers (isolated molecules, atoms numbered as in the SMILES, hydrogens last, machine-learned potential, ±0.4 kJ/mol)

### Cc1cnc(S)cc1[C@H](C)C1CC1

conformer,shape,energy above the lowest (kJ/mol)
1,N4-C5-S6-H18 -1°; C7-C8-C9-C10 62°; C8-C9-C11-C12 -150°,0.0
2,N4-C5-S6-H18 1°; C7-C8-C9-C10 89°; C8-C9-C11-C12 96°,3.6
3,N4-C5-S6-H18 1°; C7-C8-C9-C10 -102°; C8-C9-C11-C12 -137°,5.9
4,N4-C5-S6-H18 1°; C7-C8-C9-C10 -102°; C8-C9-C11-C12 112°,11.4

### C=C/C=C(/C(=O)F)[S@](C)=O

conformer,shape,energy above the lowest (kJ/mol)
1,C1-C2-C3-C4 -178°; C3-C4-C5-O6 -179°; C3-C4-S8-C9 111°,0.0
2,C1-C2-C3-C4 -178°; C3-C4-C5-O6 -3°; C3-C4-S8-C9 109°,4.9
3,C1-C2-C3-C4 178°; C3-C4-C5-O6 170°; C3-C4-S8-C9 -123°,11.4
4,C1-C2-C3-C4 177°; C3-C4-C5-O6 -8°; C3-C4-S8-C9 -116°,13.7
5,C1-C2-C3-C4 37°; C3-C4-C5-O6 162°; C3-C4-S8-C9 -119°,27.5

17
C=C/C=C(/C(=O)F)[S@](C)=O conformer 1, 0.0 kJ/mol
C 0.233 0.022 3.144
C -0.217 -0.187 1.898
C 0.726 -0.284 0.804
C 0.480 -0.452 -0.513
C 1.574 -0.539 -1.488
O 1.461 -0.668 -2.665
F 2.797 -0.444 -0.934
S -1.129 -0.740 -1.271
C -1.246 0.855 -2.097
O -2.163 -0.730 -0.214
H 1.291 0.123 3.350
H -0.447 0.098 3.979
H -1.270 -0.286 1.685
H 1.772 -0.211 1.081
H -0.431 0.957 -2.808
H -1.227 1.633 -1.337
H -2.203 0.851 -2.613

17
C=C/C=C(/C(=O)F)[S@](C)=O conformer 2, 4.9 kJ/mol
C 0.249 2.568 1.815
C -0.245 1.620 1.005
C 0.328 0.292 1.029
C 0.013 -0.792 0.287
C 0.775 -2.027 0.553
O 1.670 -2.198 1.309
F 0.337 -3.050 -0.222
S -1.340 -0.912 -0.892
C -0.311 -0.940 -2.371
O -2.056 0.381 -0.925
H 1.072 2.358 2.486
H -0.157 3.568 1.820
H -1.064 1.819 0.332
H 1.131 0.133 1.744
H 0.348 -1.804 -2.351
H 0.247 -0.007 -2.409
H -0.998 -1.008 -3.210

17
C=C/C=C(/C(=O)F)[S@](C)=O conformer 3, 11.4 kJ/mol
C 1.568 -1.804 -2.241
C 1.274 -0.986 -1.221
C -0.014 -0.328 -1.143
C -0.441 0.486 -0.155
C -1.777 1.111 -0.206
O -2.339 1.704 0.651
F -2.377 0.926 -1.405
S 0.657 0.950 1.189
C -0.350 0.362 2.555
O 0.683 2.424 1.253
H 0.848 -1.999 -3.024
H 2.529 -2.291 -2.311
H 2.000 -0.799 -0.442
H -0.695 -0.517 -1.964
H -0.507 -0.709 2.442
H 0.230 0.563 3.453
H -1.287 0.909 2.570

17
C=C/C=C(/C(=O)F)[S@](C)=O conformer 4, 13.7 kJ/mol
C -1.274 -0.621 2.926
C -0.725 -0.013 1.865
C 0.065 -0.759 0.908
C 0.629 -0.284 -0.222
C 1.432 -1.236 -1.029
O 1.747 -2.336 -0.719
F 1.776 -0.740 -2.225
S 0.519 1.456 -0.639
C -0.456 1.290 -2.140
O 1.865 1.922 -1.025
H -1.150 -1.683 3.086
H -1.855 -0.070 3.649
H -0.857 1.049 1.714
H 0.218 -1.813 1.118
H 0.094 0.712 -2.876
H -0.620 2.303 -2.500
H -1.407 0.822 -1.890

### C=C/C=C(\C(=O)F)[S@](C)=O

conformer,shape,energy above the lowest (kJ/mol)
1,C1-C2-C3-C4 179°; C3-C4-C5-O6 179°; C3-C4-S8-C9 112°,0.0
2,C1-C2-C3-C4 -179°; C3-C4-C5-O6 -18°; C3-C4-S8-C9 -113°,19.4
3,C1-C2-C3-C4 -179°; C3-C4-C5-O6 152°; C3-C4-S8-C9 -117°,20.2
4,C1-C2-C3-C4 44°; C3-C4-C5-O6 -171°; C3-C4-S8-C9 110°,21.9
5,C1-C2-C3-C4 -45°; C3-C4-C5-O6 168°; C3-C4-S8-C9 115°,22.4

17
C=C/C=C(\C(=O)F)[S@](C)=O conformer 1, 0.0 kJ/mol
C -2.223 2.211 0.835
C -1.814 0.942 0.689
C -0.651 0.643 -0.122
C -0.071 -0.543 -0.385
C -0.469 -1.885 0.035
O 0.089 -2.897 -0.246
F -1.569 -1.916 0.811
S 1.334 -0.512 -1.521
C 2.592 -0.960 -0.316
O 1.557 0.918 -1.836
H -3.085 2.454 1.437
H -1.699 3.025 0.352
H -2.344 0.139 1.175
H -0.160 1.490 -0.597
H 3.538 -0.940 -0.850
H 2.390 -1.958 0.065
H 2.585 -0.212 0.474

17
C=C/C=C(\C(=O)F)[S@](C)=O conformer 2, 19.4 kJ/mol
C 0.904 -0.521 -3.178
C 0.920 -0.758 -1.859
C -0.111 -0.207 -1.003
C -0.238 -0.332 0.334
C 0.663 -1.181 1.144
O 1.376 -2.049 0.767
F 0.622 -0.859 2.447
S -1.663 0.481 1.061
C -0.806 1.736 2.023
O -2.295 -0.446 2.019
H 0.123 0.077 -3.630
H 1.665 -0.921 -3.829
H 1.692 -1.365 -1.413
H -0.862 0.401 -1.502
H -1.587 2.345 2.472
H -0.207 1.260 2.792
H -0.197 2.340 1.353

17
C=C/C=C(\C(=O)F)[S@](C)=O conformer 3, 20.2 kJ/mol
C -0.260 1.650 -2.908
C 0.341 0.851 -2.016
C -0.405 0.310 -0.896
C 0.024 -0.490 0.100
C 1.378 -1.061 0.243
O 1.927 -1.367 1.245
F 1.995 -1.234 -0.946
S -1.210 -0.977 1.310
C -0.487 -0.209 2.764
O -1.108 -2.437 1.500
H -1.306 1.906 -2.813
H 0.280 2.057 -3.750
H 1.384 0.597 -2.124
H -1.447 0.616 -0.842
H -0.406 0.864 2.599
H -1.180 -0.415 3.577
H 0.481 -0.661 2.958

17
C=C/C=C(\C(=O)F)[S@](C)=O conformer 4, 21.9 kJ/mol
C -1.669 -0.560 -2.167
C -1.821 -1.011 -0.920
C -0.874 -0.800 0.173
C -0.206 0.305 0.539
C -0.323 1.687 0.060
O 0.424 2.572 0.333
F -1.398 1.923 -0.703
S 0.910 0.127 1.955
C 2.445 0.272 1.030
O 0.810 -1.292 2.365
H -0.822 0.047 -2.453
H -2.386 -0.809 -2.935
H -2.651 -1.667 -0.690
H -0.654 -1.666 0.794
H 2.499 1.255 0.571
H 3.245 0.143 1.756
H 2.469 -0.527 0.292